Computed geometry and vibrations of C=C[C@H]1CC[C@H](CC(=O)O)CC1, C10H16O2 (isolated molecules, Å, at the energy minimum):

Harmonic vibrations (cm^-1): 34, 55, 66, 96, 130, 225, 232, 249, 281, 317, 358, 417, 462, 463, 499, 528, 598, 641, 667, 680, 798, 804, 864, 890, 914, 931, 933, 957, 997, 1002, 1021, 1044, 1079, 1092, 1120, 1129, 1148, 1172, 1195, 1227, 1249, 1276, 1283, 1297, 1320, 1327, 1330, 1342, 1350, 1376, 1389, 1396, 1407, 1431, 1465, 1465, 1486, 1490, 1495, 1505, 1692, 1815, 3003, 3004, 3006, 3015, 3022, 3033, 3037, 3062, 3075, 3079, 3082, 3088, 3128, 3143, 3234, 3769
Zero-point energy: 648 kJ/mol
Entropy at 298.15 K (vibrations below 60 cm^-1 counted as 60): 456.8 J/(mol K)
Rotational constants (GHz): 2.749, 0.383, 0.361

28
C=C[C@H]1CC[C@H](CC(=O)O)CC1 C10H16O2
C 0.831 3.402 -2.473
C -0.012 2.487 -1.998
C 0.372 1.354 -1.101
C -0.365 1.438 0.238
C -0.014 0.268 1.150
C -0.304 -1.072 0.480
C 0.072 -2.238 1.381
C -0.815 -2.375 2.587
O -1.905 -1.883 2.724
O -0.256 -3.163 3.530
C 0.436 -1.161 -0.851
C 0.086 0.005 -1.767
H 1.884 3.374 -2.224
H 0.495 4.200 -3.120
H -1.064 2.544 -2.267
H 1.448 1.419 -0.906
H -1.443 1.438 0.049
H -0.130 2.385 0.727
H -0.569 0.345 2.086
H 1.052 0.312 1.399
H -1.380 -1.129 0.286
H 1.107 -2.162 1.718
H -0.002 -3.185 0.837
H -0.903 -3.226 4.244
H 0.203 -2.108 -1.344
H 1.514 -1.161 -0.660
H 0.640 -0.066 -2.704
H -0.978 -0.041 -2.022